# Geometry (computed, gas phase, Å, at the energy minimum)

45
C16H22FN3O2S
H -1.2957 3.3372 5.1037
S 0.0019 1.0696 2.4957
O -0.5674 -1.9165 -1.7432
C -1.1059 -0.0284 1.5075
C -1.1468 -1.6539 -0.4705
H -1.2143 -2.5741 0.1065
C -0.3458 -0.5690 0.2713
H 4.3954 0.2496 -4.6380
C 0.7357 -2.2575 1.6959
H 1.5882 -1.5048 -0.1637
C -1.2217 1.7707 3.6274
H 0.4489 -3.1541 1.1442
H -2.1604 -1.3231 -0.6839
C -0.9729 0.8212 -1.8929
F 0.8535 0.6367 -6.2003
H -1.5577 1.0001 4.3204
N 2.4764 0.4834 -3.0630
H 0.3235 -2.2435 -1.6000
H -2.0838 2.1146 3.0556
H -0.6377 -2.9374 3.2142
H -2.1374 1.8985 0.9124
C 2.3140 0.4801 -4.3750
C 1.0058 -1.1217 0.6777
C -0.3273 -1.9803 2.7917
C -0.5861 2.9234 4.3886
H -2.7802 0.4480 0.1233
C -1.8887 0.9059 0.5468
H 1.6713 -2.5096 2.1964
C -0.6828 0.7935 -0.4220
H 0.0875 1.5267 -0.1899
O -2.0875 0.9346 -2.3450
C 0.2113 0.7224 -2.8286
N -0.0448 0.7458 -4.1518
N 1.4027 0.6102 -2.2699
C 1.0083 0.6237 -4.8843
C -1.5826 -1.1797 2.3708
H -0.2794 3.7156 3.7082
H 0.1525 -1.4242 3.5949
H -2.2798 -1.7983 1.8022
C 3.5066 0.3305 -5.2558
H 1.6127 -0.3335 1.1226
H 3.6008 1.1869 -5.9218
H 0.2930 2.5888 4.9375
H 3.4126 -0.5575 -5.8793
H -2.1162 -0.8507 3.2633

Structure: CCS[C@]12CCCC[C@]1(CO)[C@@H](C(=O)c1nnc(C)c(F)n1)C2

45
C16H22FN3O2S
H 4.3594 -2.9085 -3.9036
N 3.2939 0.8471 -1.6760
H -0.1084 3.0574 3.3656
H -0.6732 0.2899 -1.9766
S -0.5280 0.9837 2.4371
C 4.1487 0.0740 -2.2494
C -2.7503 -1.4829 1.8159
N 2.5563 -1.5299 -2.8690
C -0.4145 0.5923 -0.9620
H -2.1326 4.3680 2.6942
H -1.9955 -1.5451 2.6038
H -2.3942 1.5288 -0.7406
H -3.5635 0.0594 0.5488
H -2.4308 -1.0389 -1.0643
O 1.6669 -0.4884 0.8591
H -3.6844 -1.8287 2.2574
H -3.2531 0.5916 2.1952
C -1.4330 1.4787 -0.2307
C -1.6719 -1.5710 -0.4867
H 0.2204 -1.7726 1.5983
C 3.8219 -1.1527 -2.8626
H 1.4310 0.1787 1.5192
H -0.1869 3.2077 1.6201
H 0.8152 -2.0691 -0.0373
H -1.7055 -3.1822 0.9624
O 1.2339 2.2965 -0.6001
H 5.3536 -1.4919 -4.3075
C -0.6924 2.7835 2.4863
H -1.1536 -2.2270 -1.1886
C -2.3571 -2.3760 0.6238
C -2.8644 -0.0247 1.3858
N 1.6380 -0.7502 -2.2781
C 4.8461 -2.0243 -3.5043
H -2.5962 2.8635 3.5024
H -3.2447 -2.8529 0.2066
C 0.9689 1.1920 -1.0139
H -1.0842 2.4862 -0.0284
H 5.6037 -2.3195 -2.7796
C 2.0332 0.3704 -1.7040
F 5.4170 0.4581 -2.2712
H -2.7169 3.0019 1.7480
C -1.4850 0.4849 0.9550
C 0.5164 -1.2879 0.6617
C -0.6830 -0.5504 0.0720
C -2.1209 3.2805 2.6158

Structure: CCS[C@]12CCCC[C@@]1(CO)[C@H](C(=O)c1nnc(C)c(F)n1)C2

45
C16H22FN3O2S
C -0.7657 -0.5975 -1.7580
C -1.5586 4.9484 -0.0956
C 0.9893 0.6663 -0.4326
H -1.3289 0.2892 -2.0485
H -1.4582 -1.4461 -1.7318
S 0.7172 -3.0266 -0.6504
H 0.8302 -0.5866 2.1470
H 1.7378 -5.7544 -0.6862
H 0.6178 -1.6459 -2.5930
H 3.0930 -3.0172 -0.3802
H 1.0582 1.1156 -1.4215
C 1.9776 -0.4855 -0.1833
C 0.9766 1.7483 0.6044
O 1.6388 1.7337 1.6149
C -1.5691 3.8033 -0.9074
H -2.1977 0.3929 0.0704
H -1.0923 0.5634 1.4205
C -2.4579 6.1123 -0.3341
H -2.0654 -2.1201 0.3664
N -0.7879 2.7898 -0.7282
C 2.5288 -5.0389 -0.9055
H 2.5461 -4.8701 -1.9808
H -2.3242 6.4984 -1.3435
C 0.0405 2.9117 0.3303
H -3.5015 5.8169 -0.2333
O 0.2196 -0.7817 -2.7546
N -0.7071 4.9865 0.9200
C -0.2121 -0.3470 -0.3568
C -1.8424 -1.4355 1.1871
F -2.4241 3.7504 -1.9181
C 0.8012 -1.4160 0.1918
H 2.2978 -3.9121 0.9203
N 0.1048 3.9496 1.1467
C 0.6374 -1.5647 1.7001
H 3.4795 -5.4815 -0.6119
H -0.8099 -3.1374 2.0257
H 2.4837 -0.7774 -1.1005
C -0.7601 -2.0507 2.0892
H 1.4068 -2.2295 2.0965
H -2.2293 6.8892 0.3887
C -1.3815 -0.1010 0.6015
H -2.7702 -1.3053 1.7435
H -0.9435 -1.7824 3.1304
H 2.6987 -0.3177 0.6150
C 2.3060 -3.7364 -0.1544

Structure: CCS[C@]12CCCC[C@@]1(CO)[C@@H](C(=O)c1nnc(C)c(F)n1)C2

13
C4H2F6S
C -0.6725 1.4972 0.6130
F 1.0078 -1.9418 0.7867
H -0.5852 -1.4575 -1.2215
F -1.7657 2.2144 0.8306
F 1.9470 -0.0699 0.2890
C -0.0860 -0.5871 -0.8058
C -1.0027 0.0613 0.1987
F 0.0525 1.5011 1.7304
S -2.2661 -0.6845 0.8579
F 0.0347 2.1197 -0.3362
H 0.1720 0.1056 -1.6048
C 1.2164 -1.0720 -0.2025
F 1.9478 -1.6865 -1.1354

Structure: FC(F)(F)CC(=S)C(F)(F)F